## Computed isomers of C7H8N2O2 (isolated molecules, 298.15 K, ±0.5 kcal/mol)

isomer: enthalpy above the lowest of these (kcal/mol)
CC(=O)N/C=C\C(=O)CC#N: 0.0
N#CC/C=C/C(=O)CC(N)=O: 4.9
N#CCC(=O)/C=C\CC(N)=O: 6.5
NC(=O)C/N=C/c1ccco1: 12.3
N#CC/C=C\[C@H](C=O)C(N)=O: 12.8
CC(=O)C[C@](O)(C#N)CC#N: 12.8
N#CCC(=O)C[C@H](O)CC#N: 13.0
C=C[C@H](C#N)N/C=C\C(=O)O: 17.6
CC(=O)CCC(O)(C#N)C#N: 20.7
C=C[C@H](O/C=C\C#N)C(N)=O: 26.9
COC(=O)/C=C/C=N/CC#N: 29.5
CC#CC[C@](N)(C#N)C(=O)O: 32.9